Distorted molecules: computed forces (nN, ±0.014) and positions (pm); atoms in the order of the SMILES, hydrogens last

NC[C@H](CC(F)F)C1CCC1

Energy above the relaxed shape: 831 zJ

26
forces, positions
N 9.841 -6.022 -3.271 136.7 193.9 -60.1
C 1.797 -5.449 24.279 102.0 72.8 -146.0
C 5.013 4.829 0.618 -23.8 -2.0 -59.0
C -7.329 -5.922 -5.659 -125.1 104.0 -24.1
C 11.245 -4.178 -3.798 -210.7 155.0 -145.4
F -1.031 0.749 2.958 -225.6 58.9 -247.6
F -1.592 0.512 1.109 -119.1 241.0 -212.9
C 4.002 -3.879 -5.534 21.5 -47.3 81.4
C 1.904 -2.339 -1.174 -63.4 -138.6 164.2
C -3.951 -4.352 3.551 70.6 -216.8 200.7
C 2.672 17.675 14.433 136.2 -174.5 74.9
H -3.155 4.800 -2.510 97.0 270.0 -99.9
H -5.352 0.353 3.473 245.2 204.5 -105.9
H 0.424 0.987 -0.598 178.2 -4.9 -131.7
H -5.179 3.109 -18.529 78.3 83.3 -231.0
H -1.623 -0.567 -0.788 -52.7 -88.2 -114.4
H -1.438 0.215 0.586 -191.8 43.6 36.2
H 2.747 4.255 2.692 -105.5 183.6 34.2
H -5.979 3.067 1.114 -295.1 205.2 -133.3
H 1.227 2.125 1.353 63.2 31.4 135.4
H -1.732 -0.027 0.639 -110.5 -92.0 247.4
H -0.347 0.319 1.802 -122.9 -196.8 90.2
H 0.573 -0.440 -1.939 102.0 -179.7 301.8
H 0.421 3.097 0.509 57.0 -332.8 206.4
H 0.542 -1.103 -0.699 234.6 -130.0 83.0
H -3.696 -11.811 -14.617 114.3 -231.6 10.1

N#CC[C@H](Cl)Cc1ccccc1

Energy above the relaxed shape: 52 zJ

22
forces, positions
N -0.376 -2.228 -0.936 -187.0 266.6 175.7
C 0.405 0.487 0.908 -200.9 155.9 140.2
C 2.393 3.173 -3.259 -208.4 10.5 102.9
C -0.776 -0.483 -0.410 -100.0 -72.4 169.1
Cl -0.097 -0.081 0.901 -136.5 -85.8 341.6
C 2.320 -3.565 0.059 39.6 -17.8 150.6
C -0.480 1.803 -2.419 79.8 -14.4 6.4
C 0.456 -0.195 1.131 104.2 -129.3 -69.9
C -0.383 2.185 -1.044 135.6 -123.9 -204.8
C -1.013 0.058 2.430 138.5 1.0 -272.2
C 0.750 -3.895 0.778 107.8 119.3 -200.0
C 0.371 -0.450 -0.317 80.4 109.8 -62.4
H -2.056 -0.939 0.514 -304.8 -24.8 123.9
H -0.414 -0.212 2.410 -192.0 8.7 -10.7
H 0.480 0.657 0.155 -110.8 -174.6 129.1
H -0.301 1.565 0.703 53.0 77.1 195.7
H -1.226 1.056 -0.623 110.5 -87.8 204.1
H -0.200 0.012 -0.124 106.9 -225.3 -19.2
H 0.277 -0.364 -0.129 152.2 -214.4 -260.0
H 0.239 -0.225 -0.505 158.5 8.3 -377.2
H -0.167 1.662 -0.396 111.9 210.7 -252.1
H -0.201 -0.023 0.175 62.6 201.3 -7.5

C=CC/C=C/S[C@H](C=C)SC

Energy above the relaxed shape: 379 zJ

25
forces, positions
C 0.033 -0.036 0.020 -200.9 325.3 357.6
C 0.067 -0.017 -0.130 -195.5 227.4 267.6
C -0.025 -0.502 -0.315 -95.0 115.8 269.9
C 0.258 13.021 11.446 -8.4 116.7 147.3
C -5.987 -20.205 -7.683 9.3 45.2 53.0
S 2.842 1.856 -4.509 79.7 28.9 -93.9
C -0.346 -0.358 0.775 145.9 -140.4 -102.2
C -0.073 0.225 -0.029 234.9 -158.0 -221.3
C -0.063 0.045 -0.052 240.6 -78.2 -327.8
S -0.045 0.086 0.078 19.8 -271.8 -98.7
C 0.050 0.019 0.027 -68.4 -236.1 -251.3
H 0.006 0.008 -0.005 -131.4 329.0 440.5
H -0.020 -0.011 0.003 -274.7 403.9 351.1
H -0.009 -0.006 0.001 -265.9 226.5 185.1
H 0.074 0.009 -0.103 -33.0 125.8 359.3
H 0.031 -0.078 -0.114 -146.7 19.7 276.1
H 0.000 1.617 1.369 54.2 203.8 131.9
H 3.211 4.332 -0.816 -70.1 -70.2 69.5
H -0.002 0.007 0.009 203.1 -158.2 -11.1
H -0.053 0.028 0.065 295.4 -247.9 -217.9
H 0.061 -0.033 -0.002 180.8 11.6 -335.7
H 0.004 -0.005 -0.006 306.6 -101.5 -410.0
H 0.019 -0.001 -0.047 -4.3 -250.9 -337.8
H -0.028 -0.018 0.014 -106.0 -134.0 -249.8
H -0.003 0.018 0.008 -151.8 -305.7 -255.2

C#C/C=C(\C)C(C)C

Energy above the relaxed shape: 283 zJ

20
forces, positions
C 2.672 1.044 -5.619 61.3 -6.5 -394.8
C -5.263 -1.343 9.605 18.7 -28.1 -288.7
C 6.000 2.592 1.228 -53.1 -46.3 -160.3
C -0.644 -0.495 -6.389 -0.1 -2.1 -37.9
C 1.695 -4.336 3.395 127.5 79.0 -32.2
C 6.561 5.714 8.382 -76.4 -35.5 80.3
C -10.529 -4.401 -10.275 -114.2 96.6 164.4
C -0.289 -4.568 -3.052 10.1 -114.2 184.3
H 0.732 0.280 -1.707 107.5 12.1 -485.4
H -2.037 -1.235 -0.130 -139.8 -104.2 -160.9
H -2.393 1.642 -2.345 205.7 22.2 37.3
H 0.335 0.185 -1.266 173.3 91.0 -127.3
H -0.544 1.644 0.521 115.3 172.3 16.5
H -6.009 -3.888 -1.744 -162.3 -79.8 61.7
H 9.486 5.966 3.458 -38.7 146.1 192.0
H -1.273 -0.951 2.090 -180.0 76.1 242.9
H 2.125 -1.556 2.580 -178.1 162.3 88.3
H -0.375 1.896 0.663 44.4 -212.4 136.4
H 0.553 1.180 0.095 99.8 -67.3 218.2
H -0.805 0.635 0.503 -44.2 -150.9 270.1